# Geometry of FC(F)(F)c1ccc(C[P@H]c2ccncc2)cc1, C13H11F3NP, computed (gas phase, Å, at the energy minimum)

29
FC(F)(F)c1ccc(C[P@H]c2ccncc2)cc1 C13H11F3NP
F 0.5263 4.3099 -1.0502
C 1.1171 3.6799 -0.0307
F 2.3211 4.2396 0.1417
F 0.4018 3.9641 1.0698
C 1.2162 2.2025 -0.2582
C 0.3483 1.5674 -1.1362
C 0.4215 0.1894 -1.2997
C 1.3526 -0.5670 -0.5898
C 1.3748 -2.0580 -0.7057
P 0.4230 -2.9517 0.6321
C -1.1223 -1.9850 0.5890
C -2.1231 -2.3513 -0.3112
C -3.2789 -1.5842 -0.3904
N -3.5079 -0.5073 0.3658
C -2.5552 -0.1717 1.2387
C -1.3587 -0.8647 1.3837
C 2.2224 0.0892 0.2843
C 2.1590 1.4640 0.4521
H -0.3802 2.1425 -1.6883
H -0.2619 -0.3038 -1.9783
H 2.3933 -2.4459 -0.6527
H 0.9528 -2.3843 -1.6568
H 1.0073 -2.2640 1.7193
H -2.0101 -3.2227 -0.9434
H -4.0620 -1.8492 -1.0892
H -2.7529 0.7026 1.8456
H -0.6199 -0.5206 2.0944
H 2.9546 -0.4833 0.8393
H 2.8409 1.9637 1.1249

Rotational constants (GHz): 0.640, 0.237, 0.196